Reaction enthalpies from bond strengths (computed, isolated molecules, 298.15 K, bond dissociation enthalpies in kJ/mol, from a machine-learned potential, ±2 kJ/mol)

Cc1cccnc1O + O -> Oc1cccnc1O + C
Broken: C-C in Cc1cccnc1O 444, O-H in O 496
Formed: C-O in Oc1cccnc1O 475, C-H in C 438
ΔH = 940 - 913 = 27 kJ/mol

Cc1ncccc1C=O + CCl -> C + O=Cc1cccnc1CCl
Broken: H-C in Cc1ncccc1C=O 383, C-Cl in CCl 350
Formed: H-C in C 438, C-Cl in O=Cc1cccnc1CCl 301
ΔH = 733 - 739 = -6 kJ/mol

Cc1ncccc1CN + Br -> NCc1cccnc1Br + C
Broken: C-C in Cc1ncccc1CN 413, Br-H in Br 365
Formed: C-Br in NCc1cccnc1Br 325, C-H in C 438
ΔH = 778 - 763 = 15 kJ/mol